# Acidities of COCNCC(N)=O (calculated, isolated molecules, 298.15 K, ±1.9 kJ/mol)

| ion formed | atom | deprotonation enthalpy (kJ/mol) |
| --- | --- | --- |
| COCNCC([NH-])=O | N | 1493 |
| COC[N-]CC(N)=O | N | 1547 |
| COCN[CH-]C(N)=O | C | 1565 |